# Effects of one substituent, computed (gas phase, 298.15 K, from a machine-learned potential, ±2 kJ/mol)

## Bond dissociation enthalpy

| substituent | molecule | product | bond dissociation enthalpy (kJ/mol) |
| --- | --- | --- | --- |
| benzyl | O=Cc1cccc(CCCc2ccccc2)c1 | O=Cc1[c]c(CCCc2ccccc2)ccc1 + [H] | 474 |
| hydroxymethyl | O=Cc1cccc(CCCO)c1 | O=Cc1[c]c(CCCO)ccc1 + [H] | 474 |
| acetamido | CC(=O)NCCc1cccc(C=O)c1 | CC(=O)NCCc1[c]c(C=O)ccc1 + [H] | 474 |
| ethynyl | C#CCCc1cccc(C=O)c1 | C#CCCc1[c]c(C=O)ccc1 + [H] | 474 |
| chloro | O=Cc1cccc(CCCl)c1 | O=Cc1[c]c(CCCl)ccc1 + [H] | 475 |
| nitro | O=Cc1cccc(CC[N+](=O)[O-])c1 | O=Cc1[c]c(CC[N+](=O)[O-])ccc1 + [H] | 475 |
| cyano | N#CCCc1cccc(C=O)c1 | N#CCCc1[c]c(C=O)ccc1 + [H] | 476 |
| methylsulfonyl | CS(=O)(=O)CCc1cccc(C=O)c1 | CS(=O)(=O)CCc1[c]c(C=O)ccc1 + [H] | 479 |

## Proton affinity

| substituent | molecule | product | proton affinity (kJ/mol) |
| --- | --- | --- | --- |
| nitro | NCC(N)[N+](=O)[O-] | NCC([NH3+])[N+](=O)[O-] | 871 |
| hydroxy | NCC(N)O | NCC([NH3+])O | 923 |
| fluoromethyl | NCC(N)CF | NCC([NH3+])CF | 942 |
| H | NCCN | NCC[NH3+] | 948 |
| propynyl | CC#CC(N)CN | CC#CC([NH3+])CN | 956 |
| methyl | CC(N)CN | CC([NH3+])CN | 957 |
| propargyl | C#CCC(N)CN | C#CCC([NH3+])CN | 960 |
| 2-oxopropyl | CC(=O)CC(N)CN | CC(=O)CC([NH3+])CN | 981 |